Electron affinities of radicals, computed (gas phase, 298.15 K, ±0.6 kcal/mol)

radical: anion; electron affinity (kcal/mol)
COc1cccc(C(=O)[CH]C(=O)O)c1: COc1cccc(C(=O)[CH-]C(=O)O)c1; 78.3
COc1cccc(C(=O)CC([O])=O)c1: COc1cccc(C(=O)CC(=O)[O-])c1; 91.9
[O]CCC1=CC1c1ccco1: [O-]CCC1=CC1c1ccco1; 54.1
CSc1cccc(C(=O)[CH]NC(C)=O)c1: CSc1cccc(C(=O)[CH-]NC(C)=O)c1; 49.5
CSc1cccc(C(=O)C[N]C(C)=O)c1: CSc1cccc(C(=O)C[N-]C(C)=O)c1; 73.2
[CH2]C(=O)NCC(=O)c1cccc(SC)c1: [CH2-]C(=O)NCC(=O)c1cccc(SC)c1; 43.9
[O]C(=O)COC(=O)NCCO: O=C([O-])COC(=O)NCCO; 99.6
O=C(O)[CH]OC(=O)NCCO: O=C(O)[CH-]OC(=O)NCCO; 52.0
O=C(O)COC(=O)[N]CCO: O=C(O)COC(=O)[N-]CCO; 85.4
[O]CC1CN1c1ccc(F)cc1: [O-]CC1CN1c1ccc(F)cc1; 54.4
Cc1ccc([CH]C(=O)C(O)CC(=O)O)cc1: Cc1ccc([CH-]C(=O)C(O)CC(=O)O)cc1; 60.0
Cc1ccc(CC(=O)[C](O)CC(=O)O)cc1: Cc1ccc(CC(=O)[C-](O)CC(=O)O)cc1; 49.2
Cc1ccc(CC(=O)C(O)[CH]C(=O)O)cc1: Cc1ccc(CC(=O)C(O)[CH-]C(=O)O)cc1; 57.1
Cc1ccc(CC(=O)C(O)CC([O])=O)cc1: Cc1ccc(CC(=O)C(O)CC(=O)[O-])cc1; 94.9
OCCOC[S]: OCCOC[S-]; 58.5
[NH]S(=O)(=O)c1ccc(OC(F)(F)F)c(CO)c1: [NH-]S(=O)(=O)c1ccc(OC(F)(F)F)c(CO)c1; 84.4
NS(=O)(=O)c1ccc(OC(F)(F)F)c(C[O])c1: NS(=O)(=O)c1ccc(OC(F)(F)F)c(C[O-])c1; 65.0
COC(=O)[CH][Si](C)(C)c1cc(Br)c2scnc2c1: COC(=O)[CH-][Si](C)(C)c1cc(Br)c2scnc2c1; 58.7